# Calculated bond lengths and angles of C[C@H](c1cc(OCc2ccccn2)on1)N(C#N)[C@@H]1CCNC1 (gas phase, atoms numbered as in the SMILES, hydrogens last)

bond	length (Å)
C1-C2	1.518
C2-C3	1.499
C3:C4	1.419
C4:C5	1.360
C5-O6	1.326
O6-C7	1.438
C7-C8	1.507
C8:C9	1.392
C9:C10	1.387
C10:C11	1.389
C11:C12	1.389
C12:N13	1.336
C5:O14	1.334
O14:N15	1.408
C2-N16	1.477
N16-C17	1.337
C17#N18	1.164
N16-C19	1.479
C19-C20	1.547
C20-C21	1.535
C21-N22	1.463
N22-C23	1.461
N15:C3	1.309
C23-C19	1.549
N13:C8	1.335

angle	value (degrees)
C1-C2-C3	112.1
C1-C2-N16	110.3
C3-C2-N16	111.1
C2-C3-C4	127.6
C2-C3-N15	119.4
C4-C3-N15	112.9
C3-C4-C5	102.1
C4-C5-O6	134.2
C4-C5-O14	111.8
O6-C5-O14	114.0
C5-O6-C7	113.5
O6-C7-C8	111.7
C7-C8-C9	120.7
C7-C8-N13	115.9